Calculated bond lengths and angles (gas phase, atoms numbered as in the SMILES, hydrogens last):

CCC(C)(C)[C@H](S)[C@@H]1c2nc(O)ncc2[C@]1(CN)C(F)(F)F:

| bond | length (Å) |
| --- | --- |
| C1-C2 | 1.523 |
| C2-C3 | 1.541 |
| C3-C4 | 1.533 |
| C3-C5 | 1.529 |
| C3-C6 | 1.552 |
| C6-S7 | 1.841 |
| C6-C8 | 1.534 |
| C8-C9 | 1.530 |
| C9:N10 | 1.321 |
| N10:C11 | 1.339 |
| C11-O12 | 1.338 |
| C11:N13 | 1.336 |
| N13:C14 | 1.342 |
| C14:C15 | 1.377 |
| C15-C16 | 1.512 |
| C16-C17 | 1.527 |
| C17-N18 | 1.459 |
| C16-C19 | 1.517 |
| C19-F20 | 1.336 |
| C19-F21 | 1.342 |
| C19-F22 | 1.342 |
| C16-C8 | 1.609 |
| C15:C9 | 1.380 |

| angle | value (degrees) |
| --- | --- |
| C1-C2-C3 | 116.1 |
| C2-C3-C4 | 108.2 |
| C2-C3-C5 | 108.1 |
| C2-C3-C6 | 110.9 |
| C4-C3-C5 | 109.5 |
| C4-C3-C6 | 108.9 |
| C5-C3-C6 | 111.2 |
| C3-C6-S7 | 109.1 |
| C3-C6-C8 | 115.1 |
| S7-C6-C8 | 107.3 |
| C6-C8-C9 | 127.7 |
| C6-C8-C16 | 121.6 |
| C9-C8-C16 | 84.9 |
| C8-C9-N10 | 138.9 |

CCC(C)(C)[C@H](S)[C@@H]1c2nc(O)ncc2[C@@]1(CN)C(F)(F)F:

| bond | length (Å) |
| --- | --- |
| C1-C2 | 1.523 |
| C2-C3 | 1.545 |
| C3-C4 | 1.528 |
| C3-C5 | 1.529 |
| C3-C6 | 1.555 |
| C6-S7 | 1.834 |
| C6-C8 | 1.534 |
| C8-C9 | 1.526 |
| C9:N10 | 1.323 |
| N10:C11 | 1.339 |
| C11-O12 | 1.338 |
| C11:N13 | 1.337 |
| N13:C14 | 1.341 |
| C14:C15 | 1.378 |
| C15-C16 | 1.513 |
| C16-C17 | 1.526 |
| C17-N18 | 1.462 |
| C16-C19 | 1.519 |
| C19-F20 | 1.335 |
| C19-F21 | 1.344 |
| C19-F22 | 1.338 |
| C16-C8 | 1.609 |
| C15:C9 | 1.378 |

| angle | value (degrees) |
| --- | --- |
| C1-C2-C3 | 115.2 |
| C2-C3-C4 | 112.6 |
| C2-C3-C5 | 107.5 |
| C2-C3-C6 | 106.7 |
| C4-C3-C5 | 108.6 |
| C4-C3-C6 | 110.9 |
| C5-C3-C6 | 110.6 |
| C3-C6-S7 | 115.1 |
| C3-C6-C8 | 114.4 |
| S7-C6-C8 | 102.8 |
| C6-C8-C9 | 123.5 |
| C6-C8-C16 | 119.1 |
| C9-C8-C16 | 84.9 |
| C8-C9-N10 | 138.9 |

CCC(C)(C)[C@]1(C#Cc2ccccc2CN)CCCCOC1:

| bond | length (Å) |
| --- | --- |
| C1-C2 | 1.526 |
| C2-C3 | 1.542 |
| C3-C4 | 1.531 |
| C3-C5 | 1.534 |
| C3-C6 | 1.585 |
| C6-C7 | 1.470 |
| C7#C8 | 1.211 |
| C8-C9 | 1.432 |
| C9:C10 | 1.398 |
| C10:C11 | 1.389 |
| C11:C12 | 1.390 |
| C12:C13 | 1.392 |
| C13:C14 | 1.392 |
| C14-C15 | 1.509 |
| C15-N16 | 1.463 |
| C6-C17 | 1.550 |
| C17-C18 | 1.530 |
| C18-C19 | 1.524 |
| C19-C20 | 1.516 |
| C20-O21 | 1.420 |
| O21-C22 | 1.406 |
| C22-C6 | 1.561 |
| C14:C9 | 1.407 |

| angle | value (degrees) |
| --- | --- |
| C1-C2-C3 | 115.2 |
| C2-C3-C4 | 109.1 |
| C2-C3-C5 | 111.0 |
| C2-C3-C6 | 109.6 |
| C4-C3-C5 | 107.4 |
| C4-C3-C6 | 110.4 |
| C5-C3-C6 | 109.3 |
| C3-C6-C7 | 108.1 |
| C3-C6-C17 | 111.2 |
| C3-C6-C22 | 109.0 |
| C7-C6-C17 | 109.8 |
| C7-C6-C22 | 108.3 |
| C17-C6-C22 | 110.4 |
| C6-C7-C8 | 178.9 |